**Computed conformers of O=S(=O)(N[C@@H]1COC[C@H]1C(F)(F)F)c1nccc2c1SCC2 (isolated molecules, atoms numbered as in the SMILES, hydrogens last, ±0.004 eV)**

conformer,shape,relative energy (eV)
1,O1-S2-N4-C5 44°; S2-N4-C5-C6 -149°; C8-C9-C10-F11 -177°; O1-S2-C14-N15 -157°,0.000
2,O1-S2-N4-C5 178°; S2-N4-C5-C6 -154°; C8-C9-C10-F11 -57°; O1-S2-C14-N15 60°,0.020
3,O1-S2-N4-C5 -55°; S2-N4-C5-C6 -168°; C8-C9-C10-F11 -60°; O1-S2-C14-N15 152°,0.063
4,O1-S2-N4-C5 -51°; S2-N4-C5-C6 -136°; C8-C9-C10-F11 61°; O1-S2-C14-N15 148°,0.079
5,O1-S2-N4-C5 -175°; S2-N4-C5-C6 -108°; C8-C9-C10-F11 -177°; O1-S2-C14-N15 -177°,0.105